**Enthalpies of homolysis of N#Cc1ncnn1C=O (computed, gas phase, 298.15 K, ±0.5 kcal/mol)**

| bond | radicals formed | enthalpy of homolysis (kcal/mol) |
| --- | --- | --- |
| C-C | [C]#N + O=Cn1[c]ncn1 | 131.4 |
| C-N | N#CC1=NC=N[N]1 + formyl radical ([CH]=O) | 92.6 |
| C-H | N#Cc1n[c]nn1C=O + hydrogen atom ([H]) | 120.1 |
| C-H | N#Cc1ncnn1[C]=O + hydrogen atom ([H]) | 98.6 |